Reaction energies (computed, gas phase, 298.15 K, ±0.03 eV)

reaction	type	heat of reaction (eV)	ΔG (eV)
N#Cc1ccc(C=O)o1 + CO (methanol) = COC(O)c1ccc(C#N)o1	addition of methanol to the carbonyl group	-0.422	0.119
N#Cc1ccc(C=O)o1 + O[N+](=O)[O-] (nitric acid) = N#Cc1cc([N+](=O)[O-])c(C=O)o1 + O (water)	nitration of the aromatic ring with nitric acid	-0.883	-0.831
N#Cc1ccc(C=O)o1 + C (methane) = C=O (formaldehyde) + Cc1ccc(C#N)o1	exchange of groups with methane	0.316	0.251
N#Cc1ccc(C=O)o1 + ClCl (chlorine) = N#Cc1oc(C=O)cc1Cl + Cl (hydrogen chloride)	chlorination of the aromatic ring	-1.056	-1.040
CCCNS(=O)(=O)CCN + C (methane) = CCC (propane) + CNS(=O)(=O)CCN	exchange of groups with methane	0.142	0.068
CCCNS(=O)(=O)CCN + ClCl (chlorine) = CCC(Cl)NS(=O)(=O)CCN + Cl (hydrogen chloride)	chlorination of a saturated carbon	-1.393	-1.389
CCCNS(=O)(=O)CCN + ClCl (chlorine) = CCCNS(=O)(=O)CC(N)Cl + Cl (hydrogen chloride)	chlorination of a saturated carbon	-1.402	-1.363
Cc1ccc2nn[nH]c2c1 + ClCl (chlorine) = ClCc1ccc2nn[nH]c2c1 + Cl (hydrogen chloride)	chlorination of a saturated carbon	-1.154	-1.121
Cc1ccc2nn[nH]c2c1 + ClCl (chlorine) = Cc1cc(Cl)c2nn[nH]c2c1 + Cl (hydrogen chloride)	chlorination of the aromatic ring	-1.195	-1.174
Cc1ccc2nn[nH]c2c1 + ClCl (chlorine) = Cc1ccc2nn[nH]c2c1Cl + Cl (hydrogen chloride)	chlorination of the aromatic ring	-1.277	-1.248
Cc1ccc2nn[nH]c2c1 + O[N+](=O)[O-] (nitric acid) = Cc1ccc2nn[nH]c2c1[N+](=O)[O-] + O (water)	nitration of the aromatic ring with nitric acid	-1.285	-1.185